Calculated positions (Å) and forces (eV/Å, ±0.009), distorted molecules. Atoms in the order of the SMILES, hydrogens last

CC#CCCOC(C)=O

Energy above the relaxed shape: 4.257 eV

C1: at (-4.249, 1.250, 0.133); force (-1.831, -14.656, 0.239)
C2: at (-2.848, 0.666, 0.001); force (1.681, -1.653, -0.468)
C3: at (-1.754, 0.070, -0.150); force (-4.331, 1.770, 0.283)
C4: at (-0.467, -0.620, -0.290); force (-2.013, 3.870, -1.438)
C5: at (0.518, 0.460, -0.312); force (3.115, 1.671, 5.345)
O6: at (1.884, -0.086, -0.500); force (-1.666, 1.689, -2.291)
C7: at (2.459, -0.603, 0.554); force (4.075, -1.773, -5.226)
C8: at (3.811, -1.278, 0.116); force (-3.604, 8.712, -6.591)
O9: at (1.967, -0.703, 1.572); force (-2.671, -0.353, 6.772)
H10: at (-4.922, 1.053, -0.776); force (1.226, -0.263, 1.184)
H11: at (-4.888, 0.729, 1.128); force (2.087, 1.674, -2.877)
H12: at (-4.212, 2.130, 0.179); force (0.537, 12.861, 1.392)
H13: at (-0.441, -1.301, 0.436); force (1.000, -2.594, 2.926)
H14: at (-0.376, -1.025, -1.216); force (-0.294, -1.881, -2.720)
H15: at (0.375, 1.301, -0.981); force (-0.041, -0.508, -0.353)
H16: at (0.547, 0.914, 0.844); force (-0.126, -0.782, -3.056)
H17: at (3.555, -1.874, -0.712); force (0.274, -0.959, -0.806)
H18: at (4.463, -0.266, -0.281); force (-1.549, -3.040, 0.815)
H19: at (4.243, -1.611, 0.861); force (4.132, -3.784, 6.868)

C=C(C)C[C@H](O)[C@H](O)CC#N

Energy above the relaxed shape: 10.252 eV

C1: at (1.350, -0.064, -2.781); force (0.887, 4.202, -9.029)
C2: at (1.189, -0.611, -1.684); force (2.126, -6.618, -0.124)
C3: at (1.501, -2.179, -1.690); force (-1.312, 3.540, 11.404)
C4: at (0.977, 0.212, -0.650); force (0.034, 2.367, 11.381)
C5: at (-0.592, -0.006, -0.009); force (20.171, -5.576, 19.538)
O6: at (-1.263, 0.282, -0.817); force (-19.785, 7.300, -15.234)
C7: at (-0.695, 0.652, 1.367); force (9.918, 6.729, -2.751)
O8: at (0.303, 0.288, 2.397); force (-1.045, -1.107, -1.764)
C9: at (-1.915, 0.780, 1.818); force (-8.202, -2.019, -1.023)
C10: at (-2.108, 1.483, 2.964); force (-1.718, 2.382, 4.937)
N11: at (-2.312, 1.988, 4.003); force (0.530, -0.554, -1.665)
H12: at (1.356, 1.030, -2.954); force (-0.318, -0.603, 0.464)
H13: at (1.546, -0.571, -3.728); force (0.081, -0.231, 0.356)
H14: at (1.620, -2.640, -2.550); force (0.404, -2.046, -3.926)
H15: at (0.592, -2.464, -0.930); force (1.955, -0.618, -2.308)
H16: at (2.525, -2.429, -0.719); force (-2.809, 0.860, -3.355)
H17: at (1.645, -0.128, 0.274); force (-1.084, 0.523, -1.615)
H18: at (1.173, 1.355, -0.589); force (-0.525, -1.883, -1.248)
H19: at (-0.563, -0.936, 0.473); force (-0.188, -3.678, -0.472)
H20: at (-0.856, 0.197, -1.603); force (1.184, -0.231, -5.056)
H21: at (-0.472, 1.785, 1.205); force (0.785, -1.122, -0.476)
H22: at (0.209, 0.926, 3.106); force (-0.098, 0.059, -0.019)
H23: at (-2.232, -0.192, 1.840); force (-1.365, -3.421, 2.108)
H24: at (-2.673, 0.884, 1.023); force (0.375, 1.745, -0.128)

C#CCCC(=O)/C=C/C(=O)OC

Energy above the relaxed shape: 1.361 eV

C1: at (3.406, -0.567, 4.487); force (0.012, -0.014, 0.034)
C2: at (2.808, 0.085, 3.670); force (-0.023, 0.010, -0.037)
C3: at (2.067, 0.843, 2.664); force (-0.030, 0.011, -0.005)
C4: at (1.309, -0.077, 1.716); force (-0.029, -0.053, -0.053)
C5: at (0.535, 0.682, 0.668); force (-0.066, 0.500, -0.117)
O6: at (0.533, 1.895, 0.614); force (-0.032, -0.188, -0.031)
C7: at (-0.231, -0.148, -0.304); force (3.230, -4.046, 4.370)
C8: at (-0.948, 0.203, -1.249); force (-2.501, 10.995, -3.665)
C9: at (-1.715, -0.422, -2.229); force (-1.054, -2.494, -1.266)
O10: at (-1.747, -1.627, -2.224); force (-0.544, -1.052, -0.675)
O11: at (-2.370, 0.342, -3.113); force (0.354, 0.226, 0.448)
C12: at (-3.132, -0.393, -4.078); force (0.046, -0.065, 0.045)
H13: at (3.935, -1.128, 5.217); force (0.002, 0.001, -0.010)
H14: at (1.368, 1.520, 3.153); force (0.000, 0.006, 0.005)
H15: at (2.751, 1.471, 2.095); force (0.015, 0.006, -0.006)
H16: at (0.609, -0.713, 2.264); force (0.001, -0.001, -0.010)
H17: at (1.992, -0.762, 1.208); force (-0.018, 0.000, -0.004)
H18: at (-0.196, -1.227, -0.218); force (0.473, -0.329, 0.622)
H19: at (-1.006, 1.493, -1.372); force (0.147, -3.531, 0.320)
H20: at (-2.479, -1.042, -4.655); force (-0.010, 0.007, 0.010)
H21: at (-3.595, 0.353, -4.712); force (0.022, 0.013, 0.026)
H22: at (-3.884, -0.998, -3.578); force (0.002, -0.005, 0.000)